Computed bond dissociation enthalpies (gas phase, 298.15 K, ±0.7 kcal/mol)

**CC(=O)C1CCN(Cl)C(=O)C1**

bond: radicals formed; bond dissociation enthalpy (kcal/mol)
Cl-N: CC(=O)C1CC[N]C(=O)C1 + chlorine atom, [Cl]; 62.7
C-C: acetyl radical, C[C]=O + O=C1C[CH]CCN1Cl; 81.6
C-C: methyl radical, [CH3] + O=[C]C1CCN(Cl)C(=O)C1; 85.2
C-H: CC(=O)[C]1CCN(Cl)C(=O)C1 + hydrogen atom, [H]; 89.1
C-H: CC(=O)C1C[CH]N(Cl)C(=O)C1 + hydrogen atom, [H]; 93.2
C-H: CC(=O)C1[CH]C(=O)N(Cl)CC1 + hydrogen atom, [H]; 94.5
C-H: [CH2]C(=O)C1CCN(Cl)C(=O)C1 + hydrogen atom, [H]; 96.0
C-H: CC(=O)C1[CH]CN(Cl)C(=O)C1 + hydrogen atom, [H]; 99.9

**O=P(O)(O)Oc1cccc(-c2ccc(Cl)cc2)c1**

O-P: O=[P](O)O + [O]c1cccc(-c2ccc(Cl)cc2)c1; 92.2
C-Cl: O=P(O)(O)Oc1cccc(-c2cc[c]cc2)c1 + chlorine atom, [Cl]; 97.2
C-O: [O]P(=O)(O)O + Clc1ccc(-c2c[c]ccc2)cc1; 107.0
C-H: O=P(O)(O)Oc1cccc(-c2[c]cc(Cl)cc2)c1 + hydrogen atom, [H]; 112.7
C-H: O=P(O)(O)Oc1c[c]cc(-c2ccc(Cl)cc2)c1 + hydrogen atom, [H]; 113.0
C-H: O=P(O)(O)Oc1cc[c]c(-c2ccc(Cl)cc2)c1 + hydrogen atom, [H]; 113.2
C-H: O=P(O)(O)Oc1[c]c(-c2ccc(Cl)cc2)ccc1 + hydrogen atom, [H]; 114.3
C-H: O=P(O)(O)Oc1cccc(-c2c[c]c(Cl)cc2)c1 + hydrogen atom, [H]; 114.4
O-H: [O]P(=O)(O)Oc1cccc(-c2ccc(Cl)cc2)c1 + hydrogen atom, [H]; 115.5
C-H: O=P(O)(O)Oc1[c]ccc(-c2ccc(Cl)cc2)c1 + hydrogen atom, [H]; 115.5
C-C: O=P(O)(O)Oc1c[c]ccc1 + Clc1cc[c]cc1; 119.3
O-P: O=[P](O)Oc1cccc(-c2ccc(Cl)cc2)c1 + hydroxyl radical, [OH]; 123.3

**Fc1ccc(-c2ccc(-c3ccccc3)s2)cc1**

C-H: Fc1ccc(-c2ccc(-c3[c]cccc3)s2)cc1 + hydrogen atom, [H]; 112.5
C-H: Fc1ccc(-c2ccc(-c3c[c]ccc3)s2)cc1 + hydrogen atom, [H]; 112.6
C-H: Fc1ccc(-c2ccc(-c3cc[c]cc3)s2)cc1 + hydrogen atom, [H]; 113.1
C-H: Fc1c[c]c(-c2ccc(-c3ccccc3)s2)cc1 + hydrogen atom, [H]; 113.1
C-H: Fc1ccc(-c2[c]cc(-c3ccccc3)s2)cc1 + hydrogen atom, [H]; 115.0
C-H: Fc1ccc(-c2c[c]c(-c3ccccc3)s2)cc1 + hydrogen atom, [H]; 115.0
C-H: Fc1[c]cc(-c2ccc(-c3ccccc3)s2)cc1 + hydrogen atom, [H]; 115.1
C-C: Fc1ccc(-c2cc[c]s2)cc1 + phenyl radical, [c]1ccccc1; 123.6
C-C: Fc1cc[c]cc1 + [c]1ccc(-c2ccccc2)s1; 124.1
C-F: fluorine atom, [F] + [c]1ccc(-c2ccc(-c3ccccc3)s2)cc1; 126.5